# Conformers of C[C@@H]1[C@@H]2CCC[C@@H]2N(C[C@@H](O)F)[C@H]1Br (calculated, gas phase, atoms numbered as in the SMILES, hydrogens last, ±0.1 kcal/mol)

conformer	shape	ΔE (kcal/mol)
1	C7-N8-C9-C10 -117°; N8-C9-C10-O11 -40°; C9-C10-O11-H30 43°; hydrogen bond O11-H···N8 2.18 Å	0.00
2	C7-N8-C9-C10 34°; N8-C9-C10-O11 51°; C9-C10-O11-H30 26°	2.00
3	C7-N8-C9-C10 53°; N8-C9-C10-O11 171°; C9-C10-O11-H30 -172°	2.09
4	C7-N8-C9-C10 -178°; N8-C9-C10-O11 48°; C9-C10-O11-H30 34°	2.30